Calculated conformers of OCC[C@H]1C[C@H]1/C=C/F (gas phase, atoms numbered as in the SMILES, hydrogens last, machine-learned potential, ±0.1 kcal/mol)

conformer	shape	ΔE (kcal/mol)
1	H10-O1-C2-C3 54°; O1-C2-C3-C4 -64°; C2-C3-C4-C5 88°; C5-C6-C7-C8 -28°	0.00
2	H10-O1-C2-C3 -179°; O1-C2-C3-C4 63°; C2-C3-C4-C5 83°; C5-C6-C7-C8 -28°	0.15
3	H10-O1-C2-C3 -64°; O1-C2-C3-C4 -177°; C2-C3-C4-C5 -156°; C5-C6-C7-C8 -24°	0.30
4	H10-O1-C2-C3 62°; O1-C2-C3-C4 64°; C2-C3-C4-C5 -162°; C5-C6-C7-C8 -21°	0.33
5	H10-O1-C2-C3 65°; O1-C2-C3-C4 62°; C2-C3-C4-C5 85°; C5-C6-C7-C8 -27°	0.44